**Calculated tautomers (gas phase, 298.15 K, machine-learned potential, ±2 kJ/mol)**

{"tautomer_a": "CSC1C=CC(C(=N)O)=CC1=O", "tautomer_b": "CSc1ccc(C(N)=O)cc1O", "delta_h_a_to_b_kj_per_mol": -142.5, "delta_g_a_to_b_kj_per_mol": -142.6, "b_at_equilibrium": ">99"}
{"tautomer_a": "CSc1ccc(C(=N)O)cc1O", "tautomer_b": "CSc1ccc(C(N)=O)cc1O", "delta_h_a_to_b_kj_per_mol": -46.9, "delta_g_a_to_b_kj_per_mol": -48.1, "b_at_equilibrium": ">99"}
{"tautomer_a": "CSC1C=CC(C(N)=O)=CC1=O", "tautomer_b": "CSc1ccc(C(N)=O)cc1O", "delta_h_a_to_b_kj_per_mol": -91.1, "delta_g_a_to_b_kj_per_mol": -90.0, "b_at_equilibrium": ">99"}
{"tautomer_a": "CSC1=CCC(=O)C(C(=O)O)=C1", "tautomer_b": "CSc1ccc(O)c(C(=O)O)c1", "delta_h_a_to_b_kj_per_mol": -94.4, "delta_g_a_to_b_kj_per_mol": -91.3, "b_at_equilibrium": ">99"}
{"tautomer_a": "CSC1=CC(C(=O)O)C(=O)C=C1", "tautomer_b": "CSc1ccc(O)c(C(=O)O)c1", "delta_h_a_to_b_kj_per_mol": -111.2, "delta_g_a_to_b_kj_per_mol": -109.1, "b_at_equilibrium": ">99"}
{"tautomer_a": "C=C1CC(=O)CC=C1S", "tautomer_b": "Cc1cc(O)ccc1S", "delta_h_a_to_b_kj_per_mol": -93.0, "delta_g_a_to_b_kj_per_mol": -92.7, "b_at_equilibrium": ">99"}
{"tautomer_a": "C=C1CC(O)=CC=C1S", "tautomer_b": "Cc1cc(O)ccc1S", "delta_h_a_to_b_kj_per_mol": -117.1, "delta_g_a_to_b_kj_per_mol": -118.3, "b_at_equilibrium": ">99"}
{"tautomer_a": "C=C1CC(=O)CCC1=S", "tautomer_b": "Cc1cc(O)ccc1S", "delta_h_a_to_b_kj_per_mol": -97.9, "delta_g_a_to_b_kj_per_mol": -99.6, "b_at_equilibrium": ">99"}
{"tautomer_a": "CC1=CC(=O)CCC1=S", "tautomer_b": "Cc1cc(O)ccc1S", "delta_h_a_to_b_kj_per_mol": -65.1, "delta_g_a_to_b_kj_per_mol": -66.0, "b_at_equilibrium": ">99"}
{"tautomer_a": "C=C1CC(=S)C=CC1C(C)C", "tautomer_b": "Cc1cc(S)ccc1C(C)C", "delta_h_a_to_b_kj_per_mol": -124.3, "delta_g_a_to_b_kj_per_mol": -129.1, "b_at_equilibrium": ">99"}
{"tautomer_a": "CC1=CC(=S)CC=C1C(C)C", "tautomer_b": "Cc1cc(S)ccc1C(C)C", "delta_h_a_to_b_kj_per_mol": -97.9, "delta_g_a_to_b_kj_per_mol": -101.4, "b_at_equilibrium": ">99"}
{"tautomer_a": "C=C1CC(=S)CC=C1C(C)C", "tautomer_b": "Cc1cc(S)ccc1C(C)C", "delta_h_a_to_b_kj_per_mol": -127.8, "delta_g_a_to_b_kj_per_mol": -133.0, "b_at_equilibrium": ">99"}
{"tautomer_a": "C=C1C=C(S)C=CC1C(C)C", "tautomer_b": "Cc1cc(S)ccc1C(C)C", "delta_h_a_to_b_kj_per_mol": -121.9, "delta_g_a_to_b_kj_per_mol": -125.6, "b_at_equilibrium": ">99"}
{"tautomer_a": "C=C1C=CC(C(=O)O)C(c2ccccc2)=C1", "tautomer_b": "Cc1ccc(C(=O)O)c(-c2ccccc2)c1", "delta_h_a_to_b_kj_per_mol": -113.4, "delta_g_a_to_b_kj_per_mol": -116.2, "b_at_equilibrium": ">99"}
{"tautomer_a": "C=c1ccc(=C(O)O)c(-c2ccccc2)c1", "tautomer_b": "Cc1ccc(C(=O)O)c(-c2ccccc2)c1", "delta_h_a_to_b_kj_per_mol": -162.9, "delta_g_a_to_b_kj_per_mol": -166.2, "b_at_equilibrium": ">99"}
{"tautomer_a": "CC1=CC(C(F)(F)F)C(=S)C=C1", "tautomer_b": "Cc1ccc(S)c(C(F)(F)F)c1", "delta_h_a_to_b_kj_per_mol": -101.1, "delta_g_a_to_b_kj_per_mol": -105.1, "b_at_equilibrium": ">99"}